Reaction thermochemistry, computed (gas phase, 298.15 K, ±4 kJ/mol)

reaction: type; ΔH (kJ/mol)
O=[N+]([O-])c1ccccc1Cc1ccnc(C(F)(F)F)c1 + O ⇌ FC(F)(F)c1cc(Cc2ccccc2)ccn1 + O[N+](=O)[O-]: reverse of the nitration of the aromatic ring with nitric acid; 118.0
O=[N+]([O-])c1c(Cc2ccccc2)ccnc1C(F)(F)F + O ⇌ FC(F)(F)c1cc(Cc2ccccc2)ccn1 + O[N+](=O)[O-]: reverse of the nitration of the aromatic ring with nitric acid; 85.3